Reaction enthalpies from bond strengths (computed, isolated molecules, 298.15 K, bond dissociation enthalpies in kJ/mol, ±2 kJ/mol)

CC(=O)OC1COC(C=O)C1 + CCl → CC1COC(C=O)C1 + CC(=O)OCl: ΔH 158.3 kJ/mol
  broken: C-O in CC(=O)OC1COC(C=O)C1 376.1, C-Cl in CCl 349.7
  formed: C-C in CC1COC(C=O)C1 370.8, O-Cl in CC(=O)OCl 196.7